# Effects of one substituent (calculated, gas phase, 298.15 K, from a machine-learned potential, ±0.03 eV)

## Addition of methanol to the carbonyl group with CO

{"substituent": "nitro", "molecule": "COC(=O)c1cccc(C(=O)C[N+](=O)[O-])c1", "product": "COC(=O)c1cccc(C(O)(C[N+](=O)[O-])OC)c1", "reaction_enthalpy_ev": -0.563}
{"substituent": "mercapto", "molecule": "COC(=O)c1cccc(C(=O)CS)c1", "product": "COC(=O)c1cccc(C(O)(CS)OC)c1", "reaction_enthalpy_ev": -0.512}
{"substituent": "amino", "molecule": "COC(=O)c1cccc(C(=O)CN)c1", "product": "COC(=O)c1cccc(C(O)(CN)OC)c1", "reaction_enthalpy_ev": -0.502}
{"substituent": "carbamoyl", "molecule": "COC(=O)c1cccc(C(=O)CC(N)=O)c1", "product": "COC(=O)c1cccc(C(O)(CC(N)=O)OC)c1", "reaction_enthalpy_ev": -0.502}
{"substituent": "dimethylamino", "molecule": "COC(=O)c1cccc(C(=O)CN(C)C)c1", "product": "COC(=O)c1cccc(C(O)(CN(C)C)OC)c1", "reaction_enthalpy_ev": -0.500}
{"substituent": "vinyl", "molecule": "C=CCC(=O)c1cccc(C(=O)OC)c1", "product": "C=CCC(O)(OC)c1cccc(C(=O)OC)c1", "reaction_enthalpy_ev": -0.432}
{"substituent": "methoxycarbonyl", "molecule": "COC(=O)CC(=O)c1cccc(C(=O)OC)c1", "product": "COC(=O)CC(O)(OC)c1cccc(C(=O)OC)c1", "reaction_enthalpy_ev": -0.417}
{"substituent": "acetoxy", "molecule": "COC(=O)c1cccc(C(=O)COC(C)=O)c1", "product": "COC(=O)c1cccc(C(O)(COC(C)=O)OC)c1", "reaction_enthalpy_ev": -0.396}
{"substituent": "cyclopropyl", "molecule": "COC(=O)c1cccc(C(=O)CC2CC2)c1", "product": "COC(=O)c1cccc(C(O)(CC2CC2)OC)c1", "reaction_enthalpy_ev": -0.392}
{"substituent": "trifluoromethyl", "molecule": "COC(=O)c1cccc(C(=O)CC(F)(F)F)c1", "product": "COC(=O)c1cccc(C(O)(CC(F)(F)F)OC)c1", "reaction_enthalpy_ev": -0.387}
{"substituent": "hydroxy", "molecule": "COC(=O)c1cccc(C(=O)CO)c1", "product": "COC(=O)c1cccc(C(O)(CO)OC)c1", "reaction_enthalpy_ev": -0.272}
{"substituent": "isopropyl", "molecule": "COC(=O)c1cccc(C(=O)CC(C)C)c1", "product": "COC(=O)c1cccc(C(O)(CC(C)C)OC)c1", "reaction_enthalpy_ev": -0.265}

## Bond dissociation enthalpy

{"substituent": "carbamoyl", "molecule": "NC(=O)c1cccc(Cc2ccccc2)c1", "product": "NC(=O)c1[c]c(Cc2ccccc2)ccc1 + [H]", "bond_dissociation_enthalpy_ev": 4.818}
{"substituent": "acetyl", "molecule": "CC(=O)c1cccc(Cc2ccccc2)c1", "product": "CC(=O)c1[c]c(Cc2ccccc2)ccc1 + [H]", "bond_dissociation_enthalpy_ev": 4.862}
{"substituent": "isopropenyl", "molecule": "C=C(C)c1cccc(Cc2ccccc2)c1", "product": "C=C(C)c1[c]c(Cc2ccccc2)ccc1 + [H]", "bond_dissociation_enthalpy_ev": 4.863}
{"substituent": "methyl", "molecule": "Cc1cccc(Cc2ccccc2)c1", "product": "Cc1[c]c(Cc2ccccc2)ccc1 + [H]", "bond_dissociation_enthalpy_ev": 4.877}
{"substituent": "aminomethyl", "molecule": "NCc1cccc(Cc2ccccc2)c1", "product": "NCc1[c]c(Cc2ccccc2)ccc1 + [H]", "bond_dissociation_enthalpy_ev": 4.879}
{"substituent": "H", "molecule": "benzylbenzene, c1ccc(Cc2ccccc2)cc1", "product": "[c]1ccccc1Cc1ccccc1 + [H]", "bond_dissociation_enthalpy_ev": 4.881}
{"substituent": "chloromethyl", "molecule": "ClCc1cccc(Cc2ccccc2)c1", "product": "ClCc1[c]c(Cc2ccccc2)ccc1 + [H]", "bond_dissociation_enthalpy_ev": 4.904}
{"substituent": "hydroxy", "molecule": "Oc1cccc(Cc2ccccc2)c1", "product": "Oc1[c]c(Cc2ccccc2)ccc1 + [H]", "bond_dissociation_enthalpy_ev": 4.924}
{"substituent": "carboxy", "molecule": "O=C(O)c1cccc(Cc2ccccc2)c1", "product": "O=C(O)c1[c]c(Cc2ccccc2)ccc1 + [H]", "bond_dissociation_enthalpy_ev": 4.936}
{"substituent": "trifluoromethyl", "molecule": "FC(F)(F)c1cccc(Cc2ccccc2)c1", "product": "FC(F)(F)c1[c]c(Cc2ccccc2)ccc1 + [H]", "bond_dissociation_enthalpy_ev": 4.942}
{"substituent": "methylsulfonyl", "molecule": "CS(=O)(=O)c1cccc(Cc2ccccc2)c1", "product": "CS(=O)(=O)c1[c]c(Cc2ccccc2)ccc1 + [H]", "bond_dissociation_enthalpy_ev": 4.958}
{"substituent": "fluoro", "molecule": "Fc1cccc(Cc2ccccc2)c1", "product": "Fc1[c]c(Cc2ccccc2)ccc1 + [H]", "bond_dissociation_enthalpy_ev": 4.993}

## Proton affinity

{"substituent": "bromo", "molecule": "O=C(NC(Br)C1CC1)c1ccccc1", "product": "[OH+]=C(NC(Br)C1CC1)c1ccccc1", "proton_affinity_ev": 9.334}
{"substituent": "hydroxy", "molecule": "O=C(NC(O)C1CC1)c1ccccc1", "product": "OC(NC(=[OH+])c1ccccc1)C1CC1", "proton_affinity_ev": 9.337}
{"substituent": "formyl", "molecule": "O=CC(NC(=O)c1ccccc1)C1CC1", "product": "O=CC(NC(=[OH+])c1ccccc1)C1CC1", "proton_affinity_ev": 9.439}
{"substituent": "methoxy", "molecule": "COC(NC(=O)c1ccccc1)C1CC1", "product": "COC(NC(=[OH+])c1ccccc1)C1CC1", "proton_affinity_ev": 9.532}
{"substituent": "methyl", "molecule": "CC(NC(=O)c1ccccc1)C1CC1", "product": "CC(NC(=[OH+])c1ccccc1)C1CC1", "proton_affinity_ev": 9.593}
{"substituent": "cyclopropyl", "molecule": "O=C(NC(C1CC1)C1CC1)c1ccccc1", "product": "[OH+]=C(NC(C1CC1)C1CC1)c1ccccc1", "proton_affinity_ev": 9.636}
{"substituent": "vinyl", "molecule": "C=CC(NC(=O)c1ccccc1)C1CC1", "product": "C=CC(NC(=[OH+])c1ccccc1)C1CC1", "proton_affinity_ev": 9.647}
{"substituent": "isopropyl", "molecule": "CC(C)C(NC(=O)c1ccccc1)C1CC1", "product": "CC(C)C(NC(=[OH+])c1ccccc1)C1CC1", "proton_affinity_ev": 9.654}
{"substituent": "tert-butyl", "molecule": "CC(C)(C)C(NC(=O)c1ccccc1)C1CC1", "product": "CC(C)(C)C(NC(=[OH+])c1ccccc1)C1CC1", "proton_affinity_ev": 9.660}
{"substituent": "aminomethyl", "molecule": "NCC(NC(=O)c1ccccc1)C1CC1", "product": "NCC(NC(=[OH+])c1ccccc1)C1CC1", "proton_affinity_ev": 9.783}
{"substituent": "acetoxy", "molecule": "CC(=O)OC(NC(=O)c1ccccc1)C1CC1", "product": "CC(=O)OC(NC(=[OH+])c1ccccc1)C1CC1", "proton_affinity_ev": 9.799}
{"substituent": "amino", "molecule": "NC(NC(=O)c1ccccc1)C1CC1", "product": "NC(NC(=[OH+])c1ccccc1)C1CC1", "proton_affinity_ev": 9.903}